## Calculated heats of reaction (isolated molecules, 298.15 K, ±0.8 kcal/mol)

reaction: type, ΔH (kcal/mol)
CC(=O)c1ccnc(S(C)(=O)=O)c1 + CN ⇌ CN=C(C)c1ccnc(S(C)(=O)=O)c1 + O: imine formation with methylamine, -2.0
CC(=O)c1ccnc(S)c1 + CO ⇌ COC(C)(O)c1ccnc(S)c1: addition of methanol to the carbonyl group, -8.8
CC(C)(C)c1cc(-c2ccccc2)ccn1 + ClCl ⇌ CC(C)(C)c1cc(-c2ccc(Cl)cc2)ccn1 + Cl: chlorination of the aromatic ring, -29.3
CC(C)(C)c1cc(Br)ccn1 + O[N+](=O)[O-] ⇌ CC(C)(C)c1cc(Br)cc([N+](=O)[O-])n1 + O: nitration of the aromatic ring with nitric acid, -28.4